Isomers (calculated, isolated molecules, 298.15 K)

**C16H22N2O4 (±0.04 eV)**

isomer,relative enthalpy (eV)
NC(=O)[C@H]1CC[C@@H](CO)[C@@H]1C(=O)Cc1nc2c(o1)CCCC2,0.000
CC(=O)N[C@H]1COCN1C(=O)Oc1ccccc1C(C)(C)C,0.165
CC(C)(CC(=O)c1ccccc1)[C@H](O[C@@H]1CNCN1)C(=O)O,0.762
CCO[C@H](CO)COc1c(CO)cc(CC)c2nccnc12,1.824
COc1c([C@H](N)C#CC2CCCCC2)ccn1[C@H](O)C(=O)O,2.793

**C11H12FN (±0.01 eV)**

isomer,relative enthalpy (eV)
C=C(C)[C@H]1N[C@@H]1c1ccc(F)cc1,0.000
C=C(C)[C@H]1N[C@H]1c1ccc(F)cc1,0.006

**C13H20N4O5S2 (±0.015 eV)**

isomer,relative enthalpy (eV)
CC(=O)N[C@H]1CCC[C@H](S(=O)(=O)Nc2cnccc2S(N)(=O)=O)C1,0.000
CC(=O)N[C@H]1CCC[C@@H](S(=O)(=O)Nc2cnccc2S(N)(=O)=O)C1,0.172

**C11H14N2OS (±0.011 eV)**

isomer,relative enthalpy (eV)
C[S@](=O)C[C@@](N)(C#N)Cc1ccccc1,0.000
C[S@](=O)C[C@](N)(C#N)Cc1ccccc1,0.064

**C9H12FNO2 (±0.01 eV)**

isomer,relative enthalpy (eV)
O[C@@H](CCF)[C@H](O)c1ccncc1,0.000
O[C@H](CCF)[C@H](O)c1ccncc1,0.018

**C9H16N6O5S (±0.04 eV)**

isomer,relative enthalpy (eV)
NN[C@]12CCN(CCO)[C@@]1(S(N)(=O)=O)c1nonc1CO2,0.000
O=[N+]([O-])CCO[C@@H]1CC[C@H](NS(=O)(=O)c2nnn[nH]2)CC1,0.519

**C9H14O3S (±0.02 eV)**

isomer,relative enthalpy (eV)
CS[C@H]1C[C@H](OC(C)=O)CCC1=O,0.000
CS[C@H]1CCC(=O)[C@H](OC(C)=O)C1,0.097
COC(=O)[C@H]1C[C@H](SC)CCC1=O,0.274
C=C[C@H]1CCC(=O)[C@H](S(C)(=O)=O)C1,1.205
C=C[C@H]1C[C@@H](S(C)(=O)=O)CCC1=O,1.238
C[S@](=O)C(=O)CCC(=O)C1CCC1,2.148

**C12H13N2P (±0.03 eV)**

isomer,relative enthalpy (eV)
CP(C)c1ccnc(-c2ccccc2)n1,0.000
Nc1ccc([P@H]Cc2ccncc2)cc1,0.250
CP(C)c1c2c(nc3cccnc13)CC2,0.883